# Computed heats of reaction (isolated molecules, 298.15 K, ±3 kJ/mol)

reaction	type	reaction enthalpy (kJ/mol)	ΔG (kJ/mol)
NCCOC(=O)CON=O + O (water) → NCCOC(=O)CO + O=NO	hydrolysis of the nitrite	6.2	1.6
NCCOC(=O)CON=O + C (methane) → CCOC(=O)CON=O + CN (methylamine)	exchange of groups with methane	19.2	11.2
NCCOC(=O)CON=O + ClCl (chlorine) → NCCOC(=O)C(Cl)ON=O + Cl (hydrogen chloride)	chlorination of a saturated carbon	-109.7	-105.1
NCCOC(=O)CON=O + ClCl (chlorine) → NC(Cl)COC(=O)CON=O + Cl (hydrogen chloride)	chlorination of a saturated carbon	-142.2	-138.1
NCCOC(=O)CON=O + C (methane) → CCN (ethylamine) + COC(=O)CON=O	exchange of groups with methane	23.8	14.1
NCCOC(=O)CON=O + O (water) → NCCO (ethanolamine) + O=NOCC(=O)O	hydrolysis of the C(=O)-O bond	12.7	7.6
NCCOC(=O)C[N+](=O)[O-] + C (methane) → CC(=O)OCCN + C[N+](=O)[O-] (nitromethane)	exchange of groups with methane	-6.9	-20.6
NCCOC(=O)C[N+](=O)[O-] + 3 [H][H] (hydrogen) → NCCOC(=O)CN + 2 O (water)	reduction of the nitro group with hydrogen	-454.5	-442.0
NCCOC(=O)C[N+](=O)[O-] + ClCl (chlorine) → NC(Cl)COC(=O)C[N+](=O)[O-] + Cl (hydrogen chloride)	chlorination of a saturated carbon	-138.1	-134.2
NCCOC(=O)C[N+](=O)[O-] + ClCl (chlorine) → NCCOC(=O)C(Cl)[N+](=O)[O-] + Cl (hydrogen chloride)	chlorination of a saturated carbon	-87.2	-81.7
NCCOC(=O)C[N+](=O)[O-] + O (water) → NCCO (ethanolamine) + O=C(O)C[N+](=O)[O-]	hydrolysis of the C(=O)-O bond	17.8	12.6
NCCOC(=O)C[N+](=O)[O-] + C (methane) → CCOC(=O)C[N+](=O)[O-] + CN (methylamine)	exchange of groups with methane	21.3	12.0